**Bond dissociation enthalpies (computed, isolated molecules, 298.15 K, from a machine-learned potential, ±0.02 eV)**

**CSCNOC(C)=O**

bond: radicals formed | bond dissociation enthalpy (eV)
- C-H: [CH2]C(=O)ONCSC + [H] | 4.286
- C-C: CSCNO[C]=O + [CH3] | 4.147
- C-H: [CH2]SCNOC(C)=O + [H] | 4.133
- C-H: CS[CH]NOC(C)=O + [H] | 4.042
- N-H: CSC[N]OC(C)=O + [H] | 3.869
- C-S: [CH3] + CC(=O)ONC[S] | 3.271
- C-S: C[S] + [CH2]NOC(C)=O | 3.088
- C-O: CSCN[O] + C[C]=O | 3.039
- C-N: [CH2]SC + CC(=O)O[NH] | 3.018
- N-O: CSC[NH] + CC([O])=O | 2.519

**O=C(CCl)C(O)O**

- O-H: [O]C(O)C(=O)CCl + [H] | 4.537
- C-H: O=C([CH]Cl)C(O)O + [H] | 3.885
- C-C: O=[C]C(O)O + [CH2]Cl | 3.577
- C-C: O=[C]CCl + O[CH]O | 3.570
- C-O: O=C([CH]O)CCl + [OH] | 3.482
- C-H: O=C(CCl)[C](O)O + [H] | 3.334
- C-Cl: [CH2]C(=O)C(O)O + [Cl] | 3.237

**ClCC#CCCl**

- C-C: [CH2]Cl + [C]#CCCl | 5.228
- C-H: Cl[CH]C#CCCl + [H] | 3.758
- C-Cl: [Cl] + [CH2]C#CCCl | 3.009

**CC(=S)OCO**

- O-H: CC(=S)OC[O] + [H] | 4.503
- C-O: [CH2]OC(C)=S + [OH] | 4.367
- C-H: CC(=S)O[CH]O + [H] | 4.268
- C-O: C[C]=S + [O]CO | 4.101
- C-H: [CH2]C(=S)OCO + [H] | 3.970
- C-C: [CH3] + OCO[C]=S | 3.955
- C-O: CC([O])=S + [CH2]O | 2.959

**FCC=CS**

- C-H: FC[C]=CS + [H] | 4.795
- C-H: FCC=[C]S + [H] | 4.562
- C-C: [CH2]F + [CH]=CS | 4.430
- C-F: [F] + [CH2]C=CS | 4.098
- C-S: [CH]=CCF + [SH] | 3.775
- C-H: F[CH]C=CS + [H] | 3.598
- S-H: FCC=C[S] + [H] | 3.504

**O=C(O)c1ccccc1**

- C-H: O=C(O)c1[c]cccc1 + [H] | 4.936
- C-H: O=C(O)c1c[c]ccc1 + [H] | 4.902
- C-H: O=C(O)c1cc[c]cc1 + [H] | 4.892
- C-O: O=[C]c1ccccc1 + [OH] | 4.749
- O-H: [O]C(=O)c1ccccc1 + [H] | 4.747
- C-C: O=[C]O + [c]1ccccc1 | 4.631

**NCC(O)C(O)CC=O**

- O-H: NCC(O)C([O])CC=O + [H] | 4.715
- O-H: NCC([O])C(O)CC=O + [H] | 4.670
- N-H: [NH]CC(O)C(O)CC=O + [H] | 4.403
- C-O: NC[CH]C(O)CC=O + [OH] | 4.324
- C-O: NCC(O)[CH]CC=O + [OH] | 4.277
- C-H: NC[C](O)C(O)CC=O + [H] | 4.088
- C-H: NCC(O)[C](O)CC=O + [H] | 4.081
- C-H: N[CH]C(O)C(O)CC=O + [H] | 4.078
- C-H: NCC(O)C(O)[CH]C=O + [H] | 3.989
- C-H: NCC(O)C(O)C[C]=O + [H] | 3.889
- C-N: [NH2] + [CH2]C(O)C(O)CC=O | 3.833
- C-C: [CH2]C(O)C(O)CN + [CH]=O | 3.699
- C-C: NC[CH]O + O=CC[CH]O | 3.632
- C-C: [CH2]N + O=CCC(O)[CH]O | 3.529
- C-C: NCC(O)[CH]O + [CH2]C=O | 3.514

**CC(N)C(=O)NCS**

- N-H: CC(N)C(=O)[N]CS + [H] | 4.753
- C-H: [CH2]C(N)C(=O)NCS + [H] | 4.444
- N-H: CC([NH])C(=O)NCS + [H] | 4.369
- C-N: CC(N)[C]=O + [NH]CS | 4.258
- C-N: CC(N)C([NH])=O + [CH2]S | 4.021
- C-H: CC(N)C(=O)N[CH]S + [H] | 3.982
- S-H: CC(N)C(=O)NC[S] + [H] | 3.835
- C-H: C[C](N)C(=O)NCS + [H] | 3.675
- C-C: C[CH]N + O=[C]NCS | 3.650
- C-N: C[CH]C(=O)NCS + [NH2] | 3.564
- C-C: [CH3] + N[CH]C(=O)NCS | 3.366
- C-S: [CH2]NC(=O)C(C)N + [SH] | 2.981